Geometry of O=C(Oc1nnsn1)[C@@]1(N(O)CCO)C[C@@H]2COCO[C@H]2C1, C11H16N4O6S (computed, gas phase, Å, at the energy minimum)

38
C11H16N4O6S
C -0.44 0.78 -3.77
C 0.12 0.04 -0.14
O -2.16 -0.86 3.84
O -1.85 0.84 -3.60
H -0.76 -1.90 0.14
H -0.17 1.61 -4.41
C -3.04 0.04 3.23
N 5.42 1.05 -1.36
H -0.14 -1.98 -2.25
C -1.74 0.23 1.37
N 4.61 -0.11 0.64
O -2.40 0.96 2.38
H -0.00 1.83 -1.96
H -0.82 -2.33 3.47
H 0.86 -1.80 0.84
H -2.05 0.26 -2.85
H -0.02 -0.16 2.55
C 3.75 0.09 -0.32
H -3.51 0.61 4.02
O 0.56 -1.37 -2.00
C 1.54 0.59 0.02
C -0.73 -0.75 1.96
H -2.19 -2.29 2.33
H -0.40 1.85 0.96
O 2.48 -0.37 -0.26
H -3.79 -0.52 2.65
N -0.17 -0.20 -1.57
C -0.07 -1.26 0.69
C -0.91 1.06 0.41
H -1.50 1.51 -0.38
O 1.85 1.71 0.32
H -2.49 -0.35 0.81
C 0.27 0.89 -2.44
H -0.15 -0.15 -4.27
N 4.17 0.73 -1.46
H 1.36 0.86 -2.58
C -1.47 -1.67 2.89
S 5.99 0.54 0.11

Rotational constants (GHz): 0.357, 0.165, 0.126